## Computed electron affinities of radicals (gas phase, 298.15 K, ±0.4 kcal/mol)

radical	anion	electron affinity (kcal/mol)
[N-]=[N+]=N[CH]C(N)=O	[N-]=[N+]=N[CH-]C(N)=O	38.9
[N-]=[N+]=N[CH]C=O	[N-]=[N+]=N[CH-]C=O	43.2
[N-]=[N+]=NC[CH]C(=O)O	[N-]=[N+]=NC[CH-]C(=O)O	52.9
[N-]=[N+]=NCC([NH])=O	[N-]=[N+]=NCC([NH-])=O	76.5
[N-]=[N+]=NCCC([O])=O	[N-]=[N+]=NCCC(=O)[O-]	86.4